# Isomers, computed (isolated molecules, 298.15 K)

## C14H23NO2S (±0.8 kcal/mol)

isomer	ΔH relative to the lowest isomer listed (kcal/mol)
O=C(O)[C@H]1CCCCC[C@@H]2C[C@H]3NCS[C@H]3C[C@H]21	0.0
O=C(N[C@H]1CC[C@H]2CCO[C@@H]2S1)C1CCCCC1	4.7

## C14H19N3O2 (±0.3 kcal/mol)

isomer	ΔH relative to the lowest isomer listed (kcal/mol)
O=C(O[C@H]1CC[C@H]2CCCC[C@@H]2N1)c1cnccn1	0.0
O=C(O[C@H]1CC[C@@H]2CCCC[C@H]2N1)c1cnccn1	2.6
O=C(O[C@H]1CC[C@H]2CCCC[C@H]2N1)c1cnccn1	3.5
O=C(O[C@H]1CC[C@@H]2CCCC[C@@H]2N1)c1cnccn1	6.1

## C5H7NO3 (±0.4 kcal/mol)

isomer	ΔH relative to the lowest isomer listed (kcal/mol)
NC(=O)[C@H]1CCOC1=O	0.0
NC(=O)[C@H]1COC(=O)C1	2.7
CC(=O)N[C@H]1COC1=O	22.6
CC(=O)NC(=O)[C@H]1CO1	32.5
CC(=O)[C@H]1CN1C(=O)O	33.9
O=CN1C[C@H]1CC(=O)O	34.3
O=C(O)CC1=NOCC1	47.3
CC(=O)OC1=NOCC1	59.1
COC(=O)C1=NOCC1	61.3
O=C(O)N1C[C@H]1[C@H]1CO1	62.8
CC(=O)[C@H]1C[C@@H]1[N+](=O)[O-]	99.2
O=[N+]([O-])[C@H]1C[C@@H]1[C@@H]1CO1	129.2

## C7H13NO2 (±0.2 kcal/mol)

isomer	ΔH relative to the lowest isomer listed (kcal/mol)
CO/C=C/N(C)C[C@H]1CO1	0.0
CO/C=C\N(C)C[C@H]1CO1	0.6

## C11H17NO2 (±0.2 kcal/mol)

isomer	ΔH relative to the lowest isomer listed (kcal/mol)
C#C[C@H]1CC[C@H](CN)C[C@@H]1OC(C)=O	0.0
C#C[C@H]1CC[C@@H](CN)C[C@H]1OC(C)=O	0.1
C#C[C@H]1CC[C@@H](CN)C[C@@H]1OC(C)=O	0.5
C#C[C@H]1CC[C@H](CN)C[C@H]1OC(C)=O	0.8

## C21H27NS (±0.3 kcal/mol)

isomer	ΔH relative to the lowest isomer listed (kcal/mol)
c1ccc2c(CS[C@H]3CC[C@@H]4CCCCCN[C@@H]43)cccc2c1	0.0
c1ccc2c(CS[C@H]3CC[C@H]4CCCCCN[C@H]43)cccc2c1	0.2
c1ccc2c(CS[C@H]3CC[C@H]4CCCCCN[C@@H]43)cccc2c1	3.1
c1ccc2c(CS[C@H]3CC[C@@H]4CCCCCN[C@H]43)cccc2c1	3.4

## C7H10S2 (±0.4 kcal/mol)

isomer	ΔH relative to the lowest isomer listed (kcal/mol)
CC(C)c1ccc(S)s1	0.0
C=CC(C=C)S/C=C\S	42.3

## C8H9NS (±0.2 kcal/mol)

isomer	ΔH relative to the lowest isomer listed (kcal/mol)
SC/C=C/c1ccncc1	0.0
SC/C=C\c1ccncc1	2.1